Geometry, computed (gas phase, Å, at the energy minimum)

CO[C@H]1C[C@H](Br)C(=O)O1, C5H7BrO3:

16
CO[C@H]1C[C@H](Br)C(=O)O1
Br -1.695 2.220 2.366
H 1.008 -1.840 -2.146
O 1.261 2.402 1.092
H -0.299 0.207 2.130
C 1.351 -1.727 -1.115
C 0.531 1.550 0.697
H -2.092 0.945 -0.214
H -0.538 -0.119 -1.737
O 0.277 -1.309 -0.281
C -0.667 0.917 1.395
C -1.417 0.239 0.265
H -1.966 -0.646 0.570
O 0.670 0.964 -0.526
C -0.277 -0.106 -0.678
H 1.684 -2.686 -0.736
H 2.170 -1.011 -1.082

Rotational constants (GHz): 2.743, 0.603, 0.527

CO[C@H]1C[C@@H](Br)C(=O)O1, C5H7BrO3:

16
CO[C@H]1C[C@@H](Br)C(=O)O1
O -1.439 2.564 0.453
C -1.800 0.152 0.574
H 2.449 0.912 0.138
O 1.139 -0.695 0.260
H 3.099 -0.632 0.737
C 0.201 -0.258 -0.650
C -1.102 1.450 0.197
H 2.765 -0.423 -0.998
C 2.437 -0.170 0.013
H -2.872 0.252 0.462
Br -1.500 -0.175 2.464
H 0.540 -0.424 -1.675
H -1.034 -1.858 0.133
H -1.734 -0.975 -1.239
C -1.150 -0.881 -0.324
O -0.001 1.162 -0.546

Rotational constants (GHz): 1.620, 0.877, 0.712

C=CN[C@H](C=C)SC, C6H11NS:

19
C=CN[C@H](C=C)SC
C 2.175 0.887 1.414
N -0.194 0.416 1.050
H 0.558 1.786 2.406
H 0.913 -1.473 -1.585
H -1.005 0.337 1.642
H 0.989 0.700 -2.687
H 2.898 1.478 1.953
H 0.283 1.499 -1.167
H -2.573 0.177 -0.494
C 0.873 1.060 1.669
C 0.575 -0.579 -1.074
H 2.537 0.197 0.668
C -2.479 -0.846 -0.848
C 0.055 -0.808 0.313
H 0.767 -1.444 0.855
H -3.458 -1.319 -0.844
C 0.614 0.606 -1.679
H -2.076 -0.851 -1.857
S -1.451 -1.823 0.266

Rotational constants (GHz): 2.718, 1.172, 0.986

NC(O)(CCO)CCO, C5H13NO3:

22
NC(O)(CCO)CCO
H 0.066 -0.686 -2.562
H 0.883 -1.904 -0.693
H -1.824 0.093 1.079
H -2.103 1.827 1.103
H -0.245 2.186 -0.498
H 0.205 -0.642 1.999
O 1.700 0.517 -1.025
C -0.305 1.263 0.083
C 0.822 -1.262 1.345
C 0.300 -1.218 -0.075
H -2.153 0.447 -1.317
H 2.219 0.317 -0.237
C -1.754 1.007 0.477
N -0.351 0.056 -2.012
O -2.628 0.936 -0.629
H -0.731 -1.574 -0.068
H -0.194 0.914 -2.529
O 2.171 -0.789 1.353
H 0.294 1.419 0.983
C 0.351 0.158 -0.746
H 0.783 -2.289 1.713
H 2.492 -0.778 2.256

Rotational constants (GHz): 2.362, 1.123, 0.953